Calculated bonds broken and formed (gas phase, 298.15 K, bond dissociation enthalpies in kJ/mol, ±1.8 kJ/mol)

CC(=O)C(C)C + Br -> CC(=O)C(C)CBr + [H][H]; broken C-H in CC(=O)C(C)C 427, Br-H in Br 365; formed C-Br in CC(=O)C(C)CBr 301, H-H in [H][H] 435; ΔH 792 - 736 = 56 kJ/mol